# Enthalpies of homolysis of N#Cc1nc(Cc2ccccc2)cs1, computed (isolated molecules, 298.15 K, ±0.6 kcal/mol)

bond	radicals formed	enthalpy of homolysis (kcal/mol)
C-C	[C]#N + [c]1nc(Cc2ccccc2)cs1	128.0
C-C	N#Cc1n[c]cs1 + [CH2]c1ccccc1	96.1
C-C	[CH2]c1csc(C#N)n1 + [c]1ccccc1	93.1
C-H	N#Cc1nc([CH]c2ccccc2)cs1 + [H]	84.1
C-H	N#Cc1nc(Cc2[c]cccc2)cs1 + [H]	112.9
C-H	N#Cc1nc(Cc2c[c]ccc2)cs1 + [H]	112.8
C-H	N#Cc1nc(Cc2cc[c]cc2)cs1 + [H]	113.1
C-H	N#Cc1nc(Cc2ccccc2)[c]s1 + [H]	119.3